Computed reaction thermochemistry (isolated molecules, 298.15 K, ±1.8 to 4 kJ/mol):

reaction	ΔH (kJ/mol)
FC(F)(F)N1CCC(Br)CC1 + chlorine, ClCl = FC(F)(F)N1CCC(Br)CC1Cl + hydrogen chloride, Cl	-117.2
FC(F)(F)N1CCC(Br)CC1 + ammonia, N = NC1CCN(C(F)(F)F)CC1 + hydrogen bromide, Br	19.3
FC(F)(F)N1CCC(Br)CC1 + chlorine, ClCl = FC(F)(F)N1CCC(Br)C(Cl)C1 + hydrogen chloride, Cl	-120.2
FC(F)(F)N1CCC(Br)CC1 = FC(F)(F)N1CC=CCC1 + hydrogen bromide, Br	76.1
[N-]=[N+]=NCCF + chlorine, ClCl = [N-]=[N+]=NC(Cl)CF + hydrogen chloride, Cl	-119.5
[N-]=[N+]=NCCF + methane, C = CCN=[N+]=[N-] + fluoromethane, CF	19.7
[N-]=[N+]=NCCF + hydrogen, [H][H] = NCCF + nitrogen, N#N	-324.1
[N-]=[N+]=NCCF + acetylene, C#C = FCCn1ccnn1	-276.9
C=Cc1nc2ccc(-c3ccccc3)cc2[nH]1 + hydrogen chloride, Cl = ClCCc1nc2ccc(-c3ccccc3)cc2[nH]1	-56.6
C=Cc1nc2ccc(-c3ccccc3)cc2[nH]1 + nitric acid, O[N+](=O)[O-] = C=Cc1nc2ccc(-c3ccccc3[N+](=O)[O-])cc2[nH]1 + water, O	-110.8
C=Cc1nc2ccc(-c3ccccc3)cc2[nH]1 + hydrogen chloride, Cl = CC(Cl)c1nc2ccc(-c3ccccc3)cc2[nH]1	-59.6
C=Cc1nc2ccc(-c3ccccc3)cc2[nH]1 + water, O = OCCc1nc2ccc(-c3ccccc3)cc2[nH]1	-42.1